**Computed reaction enthalpies from bond strengths (gas phase, 298.15 K, bond dissociation enthalpies in kJ/mol, ±2 kJ/mol)**

CC(CO)C1CCC1 + ammonia (N) -> NCO + ethylcyclobutane (CCC1CCC1); broken C-C in CC(CO)C1CCC1 356, N-H in ammonia (N) 449; formed C-N in NCO 369, C-H in ethylcyclobutane (CCC1CCC1) 411; ΔH 805 - 780 = 25 kJ/mol

O=C(NCCc1ccccc1)NC[N+](=O)[O-] + ammonia (N) -> NNCCc1ccccc1 + O=CNC[N+](=O)[O-]; broken N-C in O=C(NCCc1ccccc1)NC[N+](=O)[O-] 421, N-H in ammonia (N) 449; formed N-N in NNCCc1ccccc1 271, C-H in O=CNC[N+](=O)[O-] 402; ΔH 870 - 673 = 197 kJ/mol

C=C(C)C(O)C(=O)C[N+](=O)[O-] + hydrogen fluoride (F) -> C=C(C)C(O)F + O=CC[N+](=O)[O-]; broken C-C in C=C(C)C(O)C(=O)C[N+](=O)[O-] 289, F-H in hydrogen fluoride (F) 570; formed C-F in C=C(C)C(O)F 434, C-H in O=CC[N+](=O)[O-] 379; ΔH 859 - 813 = 46 kJ/mol